Distorted molecules: calculated positions (bohr) and forces (hartree/bohr, ±0.00018); atoms in the order of the SMILES, hydrogens last

C[Si](C)(C)[C@H](O)[C@@H](O)CCO

Energy above the relaxed shape: 0.2398 hartree

{"atoms": ["C", "Si", "C", "C", "C", "O", "C", "O", "C", "C", "O", "H", "H", "H", "H", "H", "H", "H", "H", "H", "H", "H", "H", "H", "H", "H", "H", "H", "H"],
 "positions": [[-4.954, -1.229, -1.683], [-2.223, 0.952, -2.119], [-1.607, 1.446, -5.342], [-3.2, 4.213, -0.745], [0.828, 0.158, -0.257], [1.169, -2.566, -1.132], [0.777, 0.28, 2.423], [-0.904, -1.719, 3.475], [3.022, 0.106, 3.722], [4.459, -2.413, 3.351], [5.811, -2.885, 1.24], [-5.455, -1.228, 0.266], [-4.287, -2.98, -2.258], [-6.381, -0.627, -2.822], [-2.747, 1.861, -6.489], [0.072, 3.003, -5.949], [-0.838, -0.332, -6.065], [-1.746, 5.874, -0.885], [-3.799, 4.366, 1.104], [-4.768, 4.975, -2.068], [2.325, 1.279, -1.145], [3.016, -3.142, -0.801], [0.045, 1.955, 3.085], [-0.787, -3.364, 2.216], [4.129, 1.345, 3.29], [2.604, 0.396, 5.824], [3.195, -4.256, 3.956], [5.982, -2.433, 5.159], [6.795, -4.013, 1.147]],
 "forces": [[0.0499, 0.0186, 0.0258], [-0.0095, 0.0419, 0.0681], [0.2349, -0.0258, 0.0854], [0.0167, 0.0353, -0.0705], [-0.0133, -0.0398, -0.0911], [0.0452, 0.0041, 0.0144], [-0.0826, -0.0494, 0.0153], [0.0013, -0.0435, -0.0547], [-0.0219, -0.1644, 0.1006], [0.0129, -0.0624, 0.1385], [-0.1944, 0.2507, -0.0457], [-0.007, -0.0033, 0.0141], [0.0058, -0.0395, -0.0087], [-0.0443, 0.0157, -0.031], [-0.1855, 0.0618, -0.1569], [-0.0387, -0.0412, 0.0278], [0.005, -0.0023, 0.0001], [-0.0159, -0.0347, -0.0026], [-0.0193, -0.0055, 0.0411], [0.0182, -0.0132, 0.0229], [0.0014, 0.001, 0.0055], [-0.0473, 0.0219, -0.0079], [-0.0335, 0.0432, 0.0047], [0.0009, 0.0726, 0.0443], [0.1303, 0.151, -0.0519], [0.0094, -0.0138, -0.0273], [0.0228, 0.0491, -0.0192], [-0.0358, 0.0023, -0.0426], [0.1943, -0.2305, 0.0016]]}

N#CCCc1ccccc1

Energy above the relaxed shape: 0.0105 hartree

{"atoms": ["N", "C", "C", "C", "C", "C", "C", "C", "C", "C", "H", "H", "H", "H", "H", "H", "H", "H", "H"],
 "positions": [[7.711, 1.335, -4.303], [6.116, 0.608, -3.061], [3.992, -0.177, -1.459], [1.586, 1.343, -1.962], [-0.529, 0.481, -0.258], [-0.895, 1.533, 2.121], [-2.841, 0.722, 3.695], [-4.32, -1.23, 2.849], [-4.069, -2.368, 0.583], [-2.17, -1.406, -1.025], [3.639, -2.205, -1.649], [4.579, 0.09, 0.501], [1.085, 1.113, -3.92], [1.947, 3.408, -1.654], [0.345, 3.05, 2.659], [-3.026, 1.569, 5.464], [-5.884, -1.86, 4.146], [-5.263, -3.807, -0.103], [-1.879, -2.287, -2.917]],
 "forces": [[0.0351, 0.0147, -0.0271], [-0.0399, -0.0162, 0.0273], [0.0061, -0.001, 0.0083], [0.002, 0.0175, 0.0103], [-0.0027, 0.0, -0.0052], [0.0011, 0.0051, 0.0005], [0.0303, 0.0008, -0.0332], [-0.0539, -0.0124, 0.058], [0.0337, 0.0198, -0.0376], [-0.0014, -0.0265, -0.0177], [0.0007, 0.0033, -0.0042], [-0.0003, 0.0005, -0.0001], [-0.0047, -0.0005, -0.0078], [-0.0008, -0.0182, -0.0026], [0.0022, 0.0043, 0.0059], [-0.0085, 0.0093, 0.0257], [0.0177, 0.0048, -0.0152], [-0.0124, -0.0142, -0.0013], [-0.0043, 0.0088, 0.0163]]}

C=C/C=C(/C(=O)C1CCC1)c1cccs1

Energy above the relaxed shape: 0.0987 hartree

{"atoms": ["C", "C", "C", "C", "C", "O", "C", "C", "C", "C", "C", "C", "C", "C", "S", "H", "H", "H", "H", "H", "H", "H", "H", "H", "H", "H", "H", "H", "H"],
 "positions": [[7.489, 0.293, 4.371], [5.604, 0.942, 2.841], [3.892, -0.995, 2.116], [1.831, -0.568, 0.493], [0.207, -2.708, -0.188], [0.765, -5.121, 0.517], [-2.236, -2.242, -1.746], [-3.742, -4.649, -2.155], [-6.221, -2.956, -1.569], [-4.425, -1.082, -0.019], [1.305, 1.875, -0.416], [-0.154, 3.91, 0.857], [-0.305, 6.024, -0.841], [0.879, 5.664, -3.099], [2.039, 2.67, -3.525], [7.919, -1.546, 5.07], [8.968, 1.712, 5.105], [5.388, 2.698, 2.034], [4.023, -3.045, 2.716], [-1.77, -1.152, -3.18], [-3.663, -5.4, -4.278], [-3.574, -6.219, -0.712], [-7.779, -3.709, -0.52], [-6.891, -1.933, -3.228], [-4.239, -1.859, 1.817], [-4.68, 0.881, -0.239], [-0.631, 3.678, 2.58], [-1.185, 7.805, -0.154], [0.812, 7.087, -4.525]],
 "forces": [[0.052, 0.0443, 0.0261], [0.0069, -0.0485, 0.0144], [-0.0514, -0.0302, -0.0322], [0.0416, -0.0444, 0.0438], [0.0081, -0.1141, 0.0155], [-0.0234, 0.1215, -0.0302], [0.016, -0.0586, 0.1245], [-0.0436, -0.0069, -0.0458], [0.0315, 0.0134, 0.0028], [0.0031, -0.0464, -0.0526], [-0.0522, 0.0784, 0.0041], [0.0883, -0.0327, -0.1747], [-0.0068, 0.0022, 0.0403], [-0.0157, 0.0046, -0.0017], [-0.0015, 0.0123, 0.0205], [-0.0101, -0.0143, 0.0004], [-0.0275, -0.0189, -0.0176], [-0.0038, 0.0398, -0.0104], [0.0052, 0.0291, -0.0026], [0.0114, 0.0483, -0.0761], [-0.0013, 0.0091, 0.05], [0.0078, 0.0239, -0.0201], [-0.0074, -0.0088, 0.003], [-0.0003, -0.0061, -0.0016], [0.003, 0.0045, 0.022], [-0.0061, 0.0209, 0.007], [-0.0389, -0.0089, 0.1182], [0.0087, -0.0139, -0.0152], [0.0064, 0.0003, -0.0117]]}

O=[N+]([O-])C/N=C/F

Energy above the relaxed shape: 0.0090 hartree

{"atoms": ["O", "N", "O", "C", "N", "C", "F", "H", "H", "H"],
 "positions": [[1.546, -2.905, 1.311], [1.168, -1.046, 2.428], [1.717, -0.523, 4.686], [-0.392, 0.901, 1.13], [0.634, 1.396, -1.411], [-0.398, 0.152, -3.114], [0.293, 0.361, -5.535], [-2.271, 0.174, 1.136], [-0.234, 2.63, 2.242], [-2.092, -1.133, -2.919]],
 "forces": [[0.0209, -0.0638, -0.0283], [-0.0139, 0.0682, 0.0656], [-0.0026, -0.0146, -0.0344], [0.0209, 0.0295, -0.0173], [0.0023, -0.0021, 0.0205], [-0.032, -0.0175, -0.0158], [0.0008, 0.0005, 0.0154], [-0.0152, -0.0061, -0.0004], [-0.0022, -0.0061, -0.002], [0.0212, 0.012, -0.0033]]}

COC(=O)Cc1cccc(C(=O)O)c1

Energy above the relaxed shape: 0.3952 hartree

{"atoms": ["C", "O", "C", "O", "C", "C", "C", "C", "C", "C", "C", "O", "O", "C", "H", "H", "H", "H", "H", "H", "H", "H", "H", "H"],
 "positions": [[0.553, -4.13, 6.349], [0.84, -4.015, 3.679], [2.779, -2.831, 2.491], [4.612, -1.921, 4.055], [2.911, -2.766, -0.067], [0.97, -0.406, -1.079], [2.926, 2.196, -0.408], [1.524, 4.228, -1.563], [-1.092, 4.182, -2.339], [-1.898, 1.986, -2.73], [-4.75, 1.76, -4.102], [-5.583, -0.29, -4.285], [-6.023, 4.249, -4.943], [-0.856, -0.168, -2.32], [-1.161, -5.032, 6.606], [2.017, -5.094, 7.064], [0.287, -2.056, 7.155], [4.568, -2.944, -0.92], [1.514, -4.067, -0.7], [4.566, 1.889, 0.451], [2.289, 5.74, -0.757], [-1.899, 5.868, -2.965], [-7.225, 4.045, -5.738], [-1.779, -1.866, -2.387]],
 "forces": [[-0.0226, 0.1022, -0.0223], [-0.0056, 0.0055, -0.0511], [0.0939, 0.0301, 0.2246], [-0.0853, -0.0371, -0.0865], [-0.1549, 0.0229, -0.0679], [0.3989, 0.0368, 0.197], [-0.2064, -0.0327, -0.1137], [0.0284, -0.0667, 0.0608], [0.1051, 0.0773, 0.0162], [-0.1987, 0.0357, -0.0991], [0.0282, 0.0477, 0.0133], [-0.0261, -0.0032, -0.0147], [0.369, 0.0047, 0.2402], [-0.1464, -0.092, -0.081], [-0.0323, -0.0217, 0.0048], [0.0545, -0.0287, 0.0341], [0.0146, -0.0447, -0.0138], [0.0695, 0.0049, -0.0346], [0.0031, -0.0371, -0.0094], [0.067, -0.001, 0.035], [0.0275, 0.0879, 0.0069], [-0.0179, 0.0203, -0.0026], [-0.3227, -0.0708, -0.211], [-0.0409, -0.0403, -0.0255]]}

CC(=O)N/C=C/C[C@H]1CO1

Energy above the relaxed shape: 0.0374 hartree

{"atoms": ["C", "C", "O", "N", "C", "C", "C", "C", "C", "O", "H", "H", "H", "H", "H", "H", "H", "H", "H", "H", "H"],
 "positions": [[8.079, -0.628, -0.078], [5.506, -1.678, -0.705], [5.214, -3.469, -2.114], [3.516, -0.441, 0.394], [1.007, -1.113, -0.055], [-0.97, 0.06, 0.978], [-3.64, -0.347, 0.691], [-5.093, 1.462, -0.754], [-7.736, 1.954, -0.132], [-5.762, 3.481, 0.915], [8.059, 0.63, 1.548], [8.78, 0.403, -1.713], [9.356, -2.195, 0.278], [3.875, 1.026, 1.544], [0.821, -2.7, -1.328], [-0.683, 1.648, 2.242], [-4.617, -1.196, 2.188], [-3.689, -2.312, -0.814], [-4.393, 2.104, -2.57], [-8.678, 0.733, 1.214], [-8.941, 2.909, -1.478]],
 "forces": [[-0.0002, -0.0004, 0.0007], [0.0008, -0.0021, -0.0019], [0.0001, 0.0012, 0.0009], [-0.0031, 0.0017, 0.0016], [-0.006, -0.0035, -0.0025], [0.0246, 0.0303, 0.0231], [0.0, -0.1204, -0.0987], [-0.0067, 0.0282, 0.0063], [0.0025, -0.0019, 0.0047], [-0.0131, 0.0192, -0.0027], [0.0001, 0.0001, -0.0001], [0.0, 0.0002, -0.0003], [-0.0003, 0.0001, -0.0001], [-0.0003, -0.0001, -0.0001], [-0.0007, 0.0, 0.0], [0.0134, 0.0033, 0.0021], [-0.0134, 0.002, 0.0315], [-0.0002, 0.0458, 0.0362], [0.0019, -0.0034, 0.0005], [-0.0002, 0.0001, -0.0002], [0.0006, -0.0004, -0.001]]}

N#CCC(=O)O/N=C\C1CC1

Energy above the relaxed shape: 0.0080 hartree

{"atoms": ["N", "C", "C", "C", "O", "O", "N", "C", "C", "C", "C", "H", "H", "H", "H", "H", "H", "H", "H"],
 "positions": [[-3.245, -0.641, -5.243], [-4.473, -0.604, -3.497], [-6.113, -0.504, -1.24], [-4.747, -0.033, 1.28], [-5.857, 0.2, 3.241], [-2.163, -0.114, 0.882], [-0.782, 0.347, 3.149], [1.549, 0.317, 2.578], [2.759, 0.075, 0.134], [5.306, -1.129, -0.035], [5.206, 1.621, -0.317], [-7.16, -2.231, -1.046], [-7.44, 1.041, -1.479], [2.709, 0.547, 4.164], [1.51, -0.087, -1.53], [5.707, -2.264, -1.634], [6.156, -1.881, 1.703], [5.692, 2.838, 1.214], [5.364, 2.469, -2.192]],
 "forces": [[0.0356, -0.0015, -0.0503], [-0.0403, 0.0009, 0.0598], [0.0154, 0.0122, -0.0019], [0.009, -0.0101, 0.0006], [0.0123, 0.002, -0.015], [-0.0313, 0.0072, 0.0051], [-0.0088, -0.0059, -0.0014], [-0.0017, 0.0007, -0.0125], [-0.008, 0.0051, -0.0289], [0.0157, -0.0123, 0.0246], [-0.0189, 0.0098, -0.0124], [-0.0049, -0.0077, 0.0002], [-0.0032, 0.0002, 0.0001], [0.0175, 0.0049, 0.0231], [0.0101, -0.0013, 0.0144], [0.0007, -0.0066, -0.0129], [-0.0069, 0.0042, -0.0075], [0.0079, 0.0029, 0.0068], [-0.0001, -0.0047, 0.0081]]}

COC/C=C/[C@H]1C[C@@H]1C(F)(F)F

Energy above the relaxed shape: 0.3063 hartree

{"atoms": ["C", "O", "C", "C", "C", "C", "C", "C", "C", "F", "F", "F", "H", "H", "H", "H", "H", "H", "H", "H", "H", "H", "H"],
 "positions": [[-3.473, 0.569, 5.745], [-1.401, -1.069, 6.448], [-0.517, -2.645, 4.578], [1.035, -1.473, 2.306], [0.488, -1.286, 0.049], [1.677, -0.335, -1.832], [1.734, -1.229, -4.676], [0.398, 1.175, -4.129], [1.342, 3.189, -5.191], [0.347, 3.495, -7.702], [3.297, 3.664, -5.142], [-0.084, 5.342, -3.806], [-3.507, 2.273, 7.005], [-5.025, -0.17, 5.016], [-2.491, 1.879, 4.213], [0.858, -3.764, 5.489], [-2.283, -3.783, 4.044], [2.83, -0.19, 2.956], [-1.43, -2.802, -0.843], [3.498, 0.916, -1.42], [1.009, -3.111, -4.618], [3.479, -1.103, -5.497], [-1.978, 0.899, -4.049]],
 "forces": [[0.1457, 0.0994, -0.008], [-0.0206, 0.0309, 0.0244], [-0.0186, -0.0094, -0.0411], [0.044, 0.0354, 0.1799], [-0.1787, -0.128, -0.0438], [0.1474, 0.15, -0.1761], [-0.0182, -0.0151, 0.0646], [-0.1556, -0.2009, 0.0855], [-0.4304, 0.0832, -0.0667], [0.0136, -0.0055, 0.0253], [0.4534, 0.1048, 0.004], [0.0215, -0.022, -0.0221], [-0.0165, -0.0344, 0.0108], [-0.0725, -0.04, -0.0214], [-0.0266, -0.0297, 0.0068], [0.0091, -0.022, 0.0129], [0.0326, 0.006, -0.012], [-0.0425, -0.0349, -0.0101], [0.049, 0.047, 0.0313], [-0.0345, -0.0331, 0.0009], [-0.0196, -0.0025, -0.0178], [0.0422, 0.0034, -0.0205], [0.0759, 0.0174, -0.007]]}